Effects of one substituent (computed, gas phase, 298.15 K, ±0.5 kcal/mol)

**Bond dissociation enthalpy**

{"substituent": "cyclopropyl", "molecule": "CCNC(=O)CC1CC1", "product": "CC[N]C(=O)CC1CC1 + [H]", "bond_dissociation_enthalpy_kcal_per_mol": 108.2}
{"substituent": "tert-butyl", "molecule": "CCNC(=O)CC(C)(C)C", "product": "CC[N]C(=O)CC(C)(C)C + [H]", "bond_dissociation_enthalpy_kcal_per_mol": 107.7}
{"substituent": "phenyl", "molecule": "CCNC(=O)Cc1ccccc1", "product": "CC[N]C(=O)Cc1ccccc1 + [H]", "bond_dissociation_enthalpy_kcal_per_mol": 108.7}
{"substituent": "dimethylphosphoryl", "molecule": "CCNC(=O)CP(C)(C)=O", "product": "CC[N]C(=O)CP(C)(C)=O + [H]", "bond_dissociation_enthalpy_kcal_per_mol": 109.6}
{"substituent": "azido", "molecule": "CCNC(=O)CN=[N+]=[N-]", "product": "CC[N]C(=O)CN=[N+]=[N-] + [H]", "bond_dissociation_enthalpy_kcal_per_mol": 109.2}
{"substituent": "dimethylamino", "molecule": "CCNC(=O)CN(C)C", "product": "CC[N]C(=O)CN(C)C + [H]", "bond_dissociation_enthalpy_kcal_per_mol": 110.5}
{"substituent": "fluoro", "molecule": "CCNC(=O)CF", "product": "CC[N]C(=O)CF + [H]", "bond_dissociation_enthalpy_kcal_per_mol": 111.3}
{"substituent": "acetyl", "molecule": "CCNC(=O)CC(C)=O", "product": "CC[N]C(=O)CC(C)=O + [H]", "bond_dissociation_enthalpy_kcal_per_mol": 109.8}
{"substituent": "4-fluorophenyl", "molecule": "CCNC(=O)Cc1ccc(F)cc1", "product": "CC[N]C(=O)Cc1ccc(F)cc1 + [H]", "bond_dissociation_enthalpy_kcal_per_mol": 108.4}
{"substituent": "benzyl", "molecule": "CCNC(=O)CCc1ccccc1", "product": "CC[N]C(=O)CCc1ccccc1 + [H]", "bond_dissociation_enthalpy_kcal_per_mol": 107.5}
{"substituent": "H", "molecule": "CCNC(C)=O", "product": "CC[N]C(C)=O + [H]", "bond_dissociation_enthalpy_kcal_per_mol": 107.4}
{"substituent": "hydroxymethyl", "molecule": "CCNC(=O)CCO", "product": "CC[N]C(=O)CCO + [H]", "bond_dissociation_enthalpy_kcal_per_mol": 107.9}
{"substituent": "isopropyl", "molecule": "CCNC(=O)CC(C)C", "product": "CC[N]C(=O)CC(C)C + [H]", "bond_dissociation_enthalpy_kcal_per_mol": 107.9}
{"substituent": "phosphono", "molecule": "CCNC(=O)CP(=O)(O)O", "product": "CC[N]C(=O)CP(=O)(O)O + [H]", "bond_dissociation_enthalpy_kcal_per_mol": 110.9}
{"substituent": "methyl", "molecule": "CCNC(=O)CC", "product": "CC[N]C(=O)CC + [H]", "bond_dissociation_enthalpy_kcal_per_mol": 106.6}
{"substituent": "acetoxy", "molecule": "CCNC(=O)COC(C)=O", "product": "CC[N]C(=O)COC(C)=O + [H]", "bond_dissociation_enthalpy_kcal_per_mol": 107.7}
{"substituent": "methylthio", "molecule": "CCNC(=O)CSC", "product": "CC[N]C(=O)CSC + [H]", "bond_dissociation_enthalpy_kcal_per_mol": 108.9}
{"substituent": "methoxy", "molecule": "CCNC(=O)COC", "product": "CC[N]C(=O)COC + [H]", "bond_dissociation_enthalpy_kcal_per_mol": 110.5}
{"substituent": "nitro", "molecule": "CCNC(=O)C[N+](=O)[O-]", "product": "CC[N]C(=O)C[N+](=O)[O-] + [H]", "bond_dissociation_enthalpy_kcal_per_mol": 109.8}
{"substituent": "carbamoyl", "molecule": "CCNC(=O)CC(N)=O", "product": "CC[N]C(=O)CC(N)=O + [H]", "bond_dissociation_enthalpy_kcal_per_mol": 109.7}
{"substituent": "cyano", "molecule": "CCNC(=O)CC#N", "product": "CC[N]C(=O)CC#N + [H]", "bond_dissociation_enthalpy_kcal_per_mol": 110.2}
{"substituent": "chloro", "molecule": "CCNC(=O)CCl", "product": "CC[N]C(=O)CCl + [H]", "bond_dissociation_enthalpy_kcal_per_mol": 109.9}
{"substituent": "nitrosooxy", "molecule": "CCNC(=O)CON=O", "product": "CC[N]C(=O)CON=O + [H]", "bond_dissociation_enthalpy_kcal_per_mol": 110.2}
{"substituent": "methoxycarbonyl", "molecule": "CCNC(=O)CC(=O)OC", "product": "CC[N]C(=O)CC(=O)OC + [H]", "bond_dissociation_enthalpy_kcal_per_mol": 109.9}
{"substituent": "formyl", "molecule": "CCNC(=O)CC=O", "product": "CC[N]C(=O)CC=O + [H]", "bond_dissociation_enthalpy_kcal_per_mol": 110.1}
{"substituent": "aminomethyl", "molecule": "CCNC(=O)CCN", "product": "CC[N]C(=O)CCN + [H]", "bond_dissociation_enthalpy_kcal_per_mol": 108.6}
{"substituent": "carboxy", "molecule": "CCNC(=O)CC(=O)O", "product": "CC[N]C(=O)CC(=O)O + [H]", "bond_dissociation_enthalpy_kcal_per_mol": 108.7}
{"substituent": "bromo", "molecule": "CCNC(=O)CBr", "product": "CC[N]C(=O)CBr + [H]", "bond_dissociation_enthalpy_kcal_per_mol": 109.1}
{"substituent": "vinyl", "molecule": "C=CCC(=O)NCC", "product": "C=CCC(=O)[N]CC + [H]", "bond_dissociation_enthalpy_kcal_per_mol": 108.2}
{"substituent": "ethynyl", "molecule": "C#CCC(=O)NCC", "product": "C#CCC(=O)[N]CC + [H]", "bond_dissociation_enthalpy_kcal_per_mol": 109.6}
{"substituent": "amino", "molecule": "CCNC(=O)CN", "product": "CC[N]C(=O)CN + [H]", "bond_dissociation_enthalpy_kcal_per_mol": 108.5}
{"substituent": "acetamido", "molecule": "CCNC(=O)CNC(C)=O", "product": "CC[N]C(=O)CNC(C)=O + [H]", "bond_dissociation_enthalpy_kcal_per_mol": 108.6}
{"substituent": "trifluoromethyl", "molecule": "CCNC(=O)CC(F)(F)F", "product": "CC[N]C(=O)CC(F)(F)F + [H]", "bond_dissociation_enthalpy_kcal_per_mol": 109.4}
{"substituent": "ethyl", "molecule": "CCCC(=O)NCC", "product": "CCCC(=O)[N]CC + [H]", "bond_dissociation_enthalpy_kcal_per_mol": 107.8}
{"substituent": "dimethoxyphosphoryloxy", "molecule": "CCNC(=O)COP(=O)(OC)OC", "product": "CC[N]C(=O)COP(=O)(OC)OC + [H]", "bond_dissociation_enthalpy_kcal_per_mol": 110.3}
{"substituent": "methylsulfonyl", "molecule": "CCNC(=O)CS(C)(=O)=O", "product": "CC[N]C(=O)CS(C)(=O)=O + [H]", "bond_dissociation_enthalpy_kcal_per_mol": 109.1}
{"substituent": "mercapto", "molecule": "CCNC(=O)CS", "product": "CC[N]C(=O)CS + [H]", "bond_dissociation_enthalpy_kcal_per_mol": 108.5}
{"substituent": "hydroxy", "molecule": "CCNC(=O)CO", "product": "CC[N]C(=O)CO + [H]", "bond_dissociation_enthalpy_kcal_per_mol": 107.6}

{"substituent": "cyano", "molecule": "CS(=O)(=O)C(CC#N)C(=O)O", "product": "CS(=O)(=O)[CH]CC#N + O=[C]O", "bond_dissociation_enthalpy_kcal_per_mol": 89.8}
{"substituent": "H", "molecule": "CC(C(=O)O)S(C)(=O)=O", "product": "C[CH]S(C)(=O)=O + O=[C]O", "bond_dissociation_enthalpy_kcal_per_mol": 89.6}
{"substituent": "4-methylphenyl", "molecule": "Cc1ccc(CC(C(=O)O)S(C)(=O)=O)cc1", "product": "Cc1ccc(C[CH]S(C)(=O)=O)cc1 + O=[C]O", "bond_dissociation_enthalpy_kcal_per_mol": 89.3}
{"substituent": "methylsulfonyl", "molecule": "CS(=O)(=O)CC(C(=O)O)S(C)(=O)=O", "product": "CS(=O)(=O)[CH]CS(C)(=O)=O + O=[C]O", "bond_dissociation_enthalpy_kcal_per_mol": 86.7}
{"substituent": "methoxycarbonyl", "molecule": "COC(=O)CC(C(=O)O)S(C)(=O)=O", "product": "COC(=O)C[CH]S(C)(=O)=O + O=[C]O", "bond_dissociation_enthalpy_kcal_per_mol": 89.7}
{"substituent": "cyanomethyl", "molecule": "CS(=O)(=O)C(CCC#N)C(=O)O", "product": "CS(=O)(=O)[CH]CCC#N + O=[C]O", "bond_dissociation_enthalpy_kcal_per_mol": 89.3}

**Proton affinity**

{"substituent": "trifluoromethyl", "molecule": "C=CCOC(=N)CC(F)(F)F", "product": "C=CC[OH+]C(=N)CC(F)(F)F", "proton_affinity_kcal_per_mol": 180.1}
{"substituent": "trifluoromethoxy", "molecule": "C=CCOC(=N)COC(F)(F)F", "product": "C=CC[OH+]C(=N)COC(F)(F)F", "proton_affinity_kcal_per_mol": 182.3}
{"substituent": "bromo", "molecule": "C=CCOC(=N)CBr", "product": "C=CC[OH+]C(=N)CBr", "proton_affinity_kcal_per_mol": 181.5}
{"substituent": "4-aminophenyl", "molecule": "C=CCOC(=N)Cc1ccc(N)cc1", "product": "C=CC[OH+]C(=N)Cc1ccc(N)cc1", "proton_affinity_kcal_per_mol": 192.9}
{"substituent": "2-furyl", "molecule": "C=CCOC(=N)Cc1ccco1", "product": "C=CC[OH+]C(=N)Cc1ccco1", "proton_affinity_kcal_per_mol": 195.3}
{"substituent": "H", "molecule": "C=CCOC(C)=N", "product": "C=CC[OH+]C(C)=N", "proton_affinity_kcal_per_mol": 187.3}
{"substituent": "isopropyl", "molecule": "C=CCOC(=N)CC(C)C", "product": "C=CC[OH+]C(=N)CC(C)C", "proton_affinity_kcal_per_mol": 190.9}